Isomers (calculated, isolated molecules, 298.15 K)

**C10H17FN2O2 (±0.2 kcal/mol)**

{"isomer": "C#C[C@@H]1[C@@H](OCC)CCNC[C@@]1(F)NO", "delta_h_relative_to_the_lowest_isomer_listed_kcal_per_mol": 0.0}
{"isomer": "C#C[C@@H]1[C@H](OCC)CCNC[C@]1(F)NO", "delta_h_relative_to_the_lowest_isomer_listed_kcal_per_mol": 0.2}
{"isomer": "C#C[C@@H]1[C@H](OCC)CCNC[C@@]1(F)NO", "delta_h_relative_to_the_lowest_isomer_listed_kcal_per_mol": 1.6}
{"isomer": "C#C[C@@H]1[C@@H](OCC)CCNC[C@]1(F)NO", "delta_h_relative_to_the_lowest_isomer_listed_kcal_per_mol": 2.4}

**C12H19NO2 (±0.2 kcal/mol)**

{"isomer": "C#C[C@@H]1CC[C@@H](N(C)C)C[C@@H]1OC(C)=O", "delta_h_relative_to_the_lowest_isomer_listed_kcal_per_mol": 0.0}
{"isomer": "C#C[C@@H]1CC[C@@H](N(C)C)C[C@H]1OC(C)=O", "delta_h_relative_to_the_lowest_isomer_listed_kcal_per_mol": 0.2}
{"isomer": "C#C[C@@H]1CC[C@H](N(C)C)C[C@H]1OC(C)=O", "delta_h_relative_to_the_lowest_isomer_listed_kcal_per_mol": 0.3}
{"isomer": "C#C[C@@H]1CC[C@H](N(C)C)C[C@@H]1OC(C)=O", "delta_h_relative_to_the_lowest_isomer_listed_kcal_per_mol": 0.5}

**C8H16N2O2S (±0.2 kcal/mol)**

{"isomer": "C[C@@H]1[C@@H](NN)S[C@@H]2C[C@@H](CO)[C@]12O", "delta_h_relative_to_the_lowest_isomer_listed_kcal_per_mol": 0.0}
{"isomer": "C[C@@H]1[C@@H](NN)S[C@H]2C[C@H](CO)[C@]21O", "delta_h_relative_to_the_lowest_isomer_listed_kcal_per_mol": 0.2}
{"isomer": "C[C@@H]1[C@H](NN)S[C@@H]2C[C@@H](CO)[C@]12O", "delta_h_relative_to_the_lowest_isomer_listed_kcal_per_mol": 1.4}
{"isomer": "C[C@@H]1[C@@H](NN)S[C@H]2C[C@H](CO)[C@@]21O", "delta_h_relative_to_the_lowest_isomer_listed_kcal_per_mol": 21.7}

**C13H11ClO (±0.7 kcal/mol)**

{"isomer": "COc1cccc(-c2ccc(Cl)cc2)c1", "delta_h_relative_to_the_lowest_isomer_listed_kcal_per_mol": 0.0}
{"isomer": "ClC/C=C/c1cccc(-c2ccco2)c1", "delta_h_relative_to_the_lowest_isomer_listed_kcal_per_mol": 15.8}
{"isomer": "CC#C[C@@H](C=O)/C=C/c1ccc(Cl)cc1", "delta_h_relative_to_the_lowest_isomer_listed_kcal_per_mol": 48.9}

**C8H16N2O (±0.2 kcal/mol)**

{"isomer": "CC(=O)N[C@@H]1CC[C@H](CN)C1", "delta_h_relative_to_the_lowest_isomer_listed_kcal_per_mol": 0.0}
{"isomer": "CC(=O)N[C@@H]1CC[C@@H](CN)C1", "delta_h_relative_to_the_lowest_isomer_listed_kcal_per_mol": 3.3}

**C11H17N3O3S (±0.8 kcal/mol)**

{"isomer": "Nc1ccc2c(c1S(N)(=O)=O)N(CCO)CCC2", "delta_h_relative_to_the_lowest_isomer_listed_kcal_per_mol": 0.0}
{"isomer": "CCOC1(NS(=O)(=O)c2cccnn2)CCCC1", "delta_h_relative_to_the_lowest_isomer_listed_kcal_per_mol": 35.2}